Bond lengths and angles, computed (isolated molecules, atoms numbered as in the SMILES, hydrogens last)

**O/C=C/[C@H](O)c1ccc(F)cc1**

bond: length (Å)
O1-C2: 1.357
C2=C3: 1.333
C3-C4: 1.497
C4-O5: 1.424
C4-C6: 1.512
C6:C7: 1.395
C7:C8: 1.388
C8:C9: 1.384
C9-F10: 1.345
C9:C11: 1.380
C11:C12: 1.393
C12:C6: 1.391

angle: value (degrees)
O1-C2-C3: 126.7
C2-C3-C4: 121.7
C3-C4-O5: 111.1
C3-C4-C6: 111.8
O5-C4-C6: 107.9
C4-C6-C7: 119.0
C4-C6-C12: 121.8
C7-C6-C12: 119.2
C6-C7-C8: 121.0
C7-C8-C9: 118.3
C8-C9-F10: 118.8
C8-C9-C11: 122.2
F10-C9-C11: 119.0
C9-C11-C12: 118.7

**O/C=C\[C@H](O)c1ccc(F)cc1**

bond: length (Å)
O1-C2: 1.352
C2=C3: 1.337
C3-C4: 1.498
C4-O5: 1.439
C4-C6: 1.512
C6:C7: 1.397
C7:C8: 1.387
C8:C9: 1.386
C9-F10: 1.342
C9:C11: 1.380
C11:C12: 1.393
C12:C6: 1.391

angle: value (degrees)
O1-C2-C3: 127.7
C2-C3-C4: 127.2
C3-C4-O5: 108.6
C3-C4-C6: 112.8
O5-C4-C6: 110.2
C4-C6-C7: 120.3
C4-C6-C12: 120.4
C7-C6-C12: 119.2
C6-C7-C8: 120.7
C7-C8-C9: 118.5
C8-C9-F10: 118.7
C8-C9-C11: 122.5
F10-C9-C11: 118.9
C9-C11-C12: 118.2

**C=C[C@H](CCl)OC/C=C\COC**

bond: length (Å)
C1=C2: 1.332
C2-C3: 1.500
C3-C4: 1.514
C4-Cl5: 1.785
C3-O6: 1.419
O6-C7: 1.423
C7-C8: 1.498
C8=C9: 1.335
C9-C10: 1.492
C10-O11: 1.416
O11-C12: 1.410

angle: value (degrees)
C1-C2-C3: 122.7
C2-C3-C4: 113.2
C2-C3-O6: 112.0
C4-C3-O6: 106.7
C3-C4-Cl5: 112.9
C3-O6-C7: 113.4
O6-C7-C8: 111.0
C7-C8-C9: 127.2
C8-C9-C10: 126.8
C9-C10-O11: 107.8
C10-O11-C12: 111.1

**C=C[C@H]1C(=O)N[C@@H]1CC**

bond: length (Å)
C1=C2: 1.332
C2-C3: 1.485
C3-C4: 1.549
C4=O5: 1.201
C4-N6: 1.366
N6-C7: 1.466
C7-C8: 1.512
C8-C9: 1.522
C7-C3: 1.558

angle: value (degrees)
C1-C2-C3: 123.9
C2-C3-C4: 115.9
C2-C3-C7: 117.5
C4-C3-C7: 85.3
C3-C4-O5: 135.5
C3-C4-N6: 91.4
O5-C4-N6: 133.1
C4-N6-C7: 95.9
N6-C7-C8: 115.8
N6-C7-C3: 87.4
C8-C7-C3: 116.4
C7-C8-C9: 111.3

**C[Si](C)(C)[C@H](C=O)c1ccccc1**

bond: length (Å)
C1-Si2: 1.863
Si2-C3: 1.867
Si2-C4: 1.861
Si2-C5: 1.919
C5-C6: 1.496
C6=O7: 1.210
C5-C8: 1.502
C8:C9: 1.397
C9:C10: 1.389
C10:C11: 1.391
C11:C12: 1.390
C12:C13: 1.391
C13:C8: 1.398

angle: value (degrees)
C1-Si2-C3: 110.4
C1-Si2-C4: 111.4
C1-Si2-C5: 107.2
C3-Si2-C4: 110.3
C3-Si2-C5: 110.0
C4-Si2-C5: 107.4
Si2-C5-C6: 108.8
Si2-C5-C8: 111.5
C6-C5-C8: 114.5
C5-C6-O7: 124.1
C5-C8-C9: 120.0
C5-C8-C13: 121.8
C9-C8-C13: 118.2
C8-C9-C10: 121.1